Effects of one substituent, calculated (isolated molecules, 298.15 K, machine-learned potential, ±2 kJ/mol):

**Bond dissociation enthalpy**

substituent: molecule, product, bond dissociation enthalpy (kJ/mol)
formyl: COC(=O)CCCCCC=O, COC(=O)C[CH]CCCC=O + [H], 410
aminomethyl: COC(=O)CCCCCCN, COC(=O)C[CH]CCCCN + [H], 414
phenyl: COC(=O)CCCCCc1ccccc1, COC(=O)C[CH]CCCc1ccccc1 + [H], 414
chloro: COC(=O)CCCCCCl, COC(=O)C[CH]CCCCl + [H], 415
nitro: COC(=O)CCCCC[N+](=O)[O-], COC(=O)C[CH]CCC[N+](=O)[O-] + [H], 420

**Deprotonation enthalpy**

substituent: molecule, product, deprotonation enthalpy (kJ/mol)
carboxy: CC(=O)OCNC(=O)c1cccc(C(=O)O)c1, CC(=O)OC[N-]C(=O)c1cccc(C(=O)O)c1, 1438
fluoro: CC(=O)OCNC(=O)c1cccc(F)c1, CC(=O)OC[N-]C(=O)c1cccc(F)c1, 1442
acetamido: CC(=O)Nc1cccc(C(=O)NCOC(C)=O)c1, CC(=O)Nc1cccc(C(=O)[N-]COC(C)=O)c1, 1442
hydroxymethyl: CC(=O)OCNC(=O)c1cccc(CO)c1, CC(=O)OC[N-]C(=O)c1cccc(CO)c1, 1446
methylthio: CSc1cccc(C(=O)NCOC(C)=O)c1, CSc1cccc(C(=O)[N-]COC(C)=O)c1, 1448

**Proton affinity**

substituent: molecule, product, proton affinity (kJ/mol)
cyano: N#Cc1ccc(-c2ccccc2)nn1, N#Cc1ccc(-c2ccccc2)[nH+]n1, 902
methylsulfonyl: CS(=O)(=O)c1ccc(-c2ccccc2)nn1, CS(=O)(=O)c1ccc(-c2ccccc2)[nH+]n1, 914
fluoro: Fc1ccc(-c2ccccc2)nn1, Fc1ccc(-c2ccccc2)[nH+]n1, 924
vinyl: C=Cc1ccc(-c2ccccc2)nn1, C=Cc1ccc(-c2ccccc2)[nH+]n1, 961
methylthio: CSc1ccc(-c2ccccc2)nn1, CSc1ccc(-c2ccccc2)[nH+]n1, 962